Conformers (computed, isolated molecules, atoms numbered as in the SMILES, hydrogens last, machine-learned potential, ±0.4 kJ/mol):

O=C(Cc1ccccc1)[C@@H]1CCN[C@H]2CCN[C@H]2C1:

conformer	shape	relative energy (kJ/mol)
1	O1-C2-C3-C4 33°; C2-C3-C4-C5 -67°; O1-C2-C10-C11 26°	0.00
2	O1-C2-C3-C4 -105°; C2-C3-C4-C5 63°; O1-C2-C10-C11 34°	0.21
3	O1-C2-C3-C4 8°; C2-C3-C4-C5 67°; O1-C2-C10-C11 34°	2.17
4	O1-C2-C3-C4 114°; C2-C3-C4-C5 102°; O1-C2-C10-C11 56°	3.29
5	O1-C2-C3-C4 25°; C2-C3-C4-C5 -70°; O1-C2-C10-C11 27°	4.52

CNc1ccnc(N(C)c2nncc3nc(NN)ccc23)c1:

conformer	shape	relative energy (kJ/mol)
1	C1-N2-C3-C4 169°; N6-C7-N8-C9 -42°; C7-N8-C10-N11 126°; N15-C16-N17-N18 13°; C16-N17-N18-H34 -85°	0.00
2	C1-N2-C3-C4 168°; N6-C7-N8-C9 42°; C7-N8-C10-N11 -126°; N15-C16-N17-N18 -13°; C16-N17-N18-H34 -30°	0.65
3	C1-N2-C3-C4 169°; N6-C7-N8-C9 43°; C7-N8-C10-N11 -126°; N15-C16-N17-N18 13°; C16-N17-N18-H34 27°	1.22
4	C1-N2-C3-C4 -169°; N6-C7-N8-C9 128°; C7-N8-C10-N11 129°; N15-C16-N17-N18 13°; C16-N17-N18-H34 27°	6.02